## Computed geometry and vibrations (gas phase, Å, at the energy minimum)

### C1C[C@H]2SCC[C@@H]2O1, C6H10OS

18
C6H10OS
C -0.000 2.188 -0.247
C 0.439 1.497 1.075
C 0.659 0.084 0.573
S 0.483 -1.405 1.568
C -0.207 -2.336 0.116
C -0.319 -1.367 -1.079
C -0.474 -0.022 -0.419
O -0.350 1.151 -1.190
H 0.804 2.769 -0.693
H -0.859 2.840 -0.089
H -0.363 1.516 1.812
H 1.322 1.962 1.504
H 1.598 0.039 0.017
H 0.440 -3.181 -0.103
H -1.184 -2.713 0.408
H -1.159 -1.638 -1.716
H 0.592 -1.375 -1.678
H -1.421 -0.008 0.140

Vibrational wavenumbers, cm⁻¹: 100, 117, 216, 301, 360, 473, 476, 554, 655, 698, 823, 826, 840, 926, 937, 972, 999, 1013, 1048, 1096, 1126, 1146, 1176, 1208, 1216, 1244, 1257, 1287, 1291, 1313, 1348, 1368, 1386, 1428, 1494, 1505, 1512, 1531, 2962, 3046, 3052, 3064, 3074, 3079, 3105, 3117, 3136, 3137
Zero-point energy: 407.0 kJ/mol
Entropy at 298.15 K (vibrations below 60 cm^-1 counted as 60): 353.6 J/(mol K)
Rotational constants (GHz): 3.224, 1.552, 1.112

### CCOc1nnsc1S, C4H6N2OS2

15
C4H6N2OS2
C 0.258 -0.128 2.453
C -0.388 0.413 1.206
O 0.249 -0.232 0.090
C -0.195 0.126 -1.122
N -1.193 1.021 -1.304
N -1.481 1.233 -2.550
S -0.511 0.313 -3.562
C 0.335 -0.401 -2.284
S 1.619 -1.566 -2.423
H 1.323 0.091 2.461
H -0.196 0.333 3.329
H 0.122 -1.205 2.521
H -1.456 0.201 1.173
H -0.255 1.491 1.111
H 1.769 -1.690 -1.098

Vibrational wavenumbers, cm⁻¹: 58, 76, 117, 135, 188, 221, 253, 307, 334, 404, 484, 537, 627, 694, 716, 818, 820, 881, 933, 1056, 1114, 1134, 1151, 1186, 1257, 1308, 1370, 1398, 1431, 1495, 1508, 1526, 1554, 2695, 3053, 3060, 3105, 3136, 3141
Zero-point energy: 270.8 kJ/mol
Entropy at 298.15 K (vibrations below 60 cm^-1 counted as 60): 413.2 J/(mol K)
Rotational constants (GHz): 1.786, 0.876, 0.592

### O=C(O)c1cnc(O)cn1, C5H4N2O3

14
C5H4N2O3
O 0.367 2.422 -2.048
C 0.593 2.075 -0.921
O 1.225 2.850 -0.035
C 0.193 0.738 -0.386
C -0.479 -0.178 -1.176
N -0.840 -1.375 -0.700
C -0.521 -1.628 0.555
O -0.859 -2.811 1.080
C 0.161 -0.709 1.369
N 0.511 0.470 0.889
H 1.285 2.345 0.792
H -0.727 0.057 -2.200
H -1.314 -3.306 0.388
H 0.405 -0.950 2.393

Vibrational wavenumbers, cm⁻¹: 94, 103, 191, 290, 361, 406, 436, 496, 533, 564, 625, 664, 700, 737, 775, 817, 890, 925, 978, 1040, 1147, 1171, 1245, 1284, 1306, 1350, 1405, 1452, 1525, 1600, 1649, 1837, 3208, 3219, 3666, 3781
Zero-point energy: 254.0 kJ/mol
Entropy at 298.15 K (vibrations below 60 cm^-1 counted as 60): 367.5 J/(mol K)
Rotational constants (GHz): 3.985, 0.850, 0.700